Heats of reaction, calculated (isolated molecules, 298.15 K, ±3 kJ/mol)

reaction,type,reaction enthalpy (kJ/mol)
Cc1ccncc1F + O[N+](=O)[O-] (nitric acid) -> Cc1c(F)cncc1[N+](=O)[O-] + O (water),nitration of the aromatic ring with nitric acid,-105.1